Calculated conformers (gas phase, atoms numbered as in the SMILES, hydrogens last, from a machine-learned potential, ±0.4 kJ/mol):

**O=Cc1cccc(CCCO)c1**

conformer: shape | relative energy (kJ/mol)
1: O1-C2-C3-C4 180°; C6-C7-C8-C9 101°; C7-C8-C9-C10 -59°; C8-C9-C10-O11 -58°; C9-C10-O11-H23 -178° | 0.00
2: O1-C2-C3-C4 -1°; C6-C7-C8-C9 79°; C7-C8-C9-C10 59°; C8-C9-C10-O11 58°; C9-C10-O11-H23 178° | 0.14
3: O1-C2-C3-C4 -1°; C6-C7-C8-C9 94°; C7-C8-C9-C10 -62°; C8-C9-C10-O11 -57°; C9-C10-O11-H23 -67° | 1.77
4: O1-C2-C3-C4 0°; C6-C7-C8-C9 92°; C7-C8-C9-C10 -180°; C8-C9-C10-O11 -62°; C9-C10-O11-H23 -180° | 3.19
5: O1-C2-C3-C4 -1°; C6-C7-C8-C9 85°; C7-C8-C9-C10 180°; C8-C9-C10-O11 62°; C9-C10-O11-H23 -179° | 3.24

**OCc1cocc1CO**

1: H10-O1-C2-C3 56°; O1-C2-C3-C4 113°; C6-C7-C8-O9 -117°; C7-C8-O9-H17 58°; hydrogen bond O1-H···O9 2.01 Å | 0.00
2: H10-O1-C2-C3 173°; O1-C2-C3-C4 122°; C6-C7-C8-O9 -108°; C7-C8-O9-H17 -53°; hydrogen bond O9-H···O1 2.00 Å | 4.20
3: H10-O1-C2-C3 58°; O1-C2-C3-C4 -135°; C6-C7-C8-O9 -145°; C7-C8-O9-H17 -74°; hydrogen bond O9-H···O1 2.04 Å | 5.97
4: H10-O1-C2-C3 164°; O1-C2-C3-C4 117°; C6-C7-C8-O9 116°; C7-C8-O9-H17 -56° | 12.61

17
OCc1cocc1CO conformer 1, 0.00 kJ/mol
O -0.5195 2.0396 1.1513
C -1.0814 0.7482 1.3035
C -0.1774 -0.3421 0.8270
C 0.4380 -1.2983 1.5617
O 1.1961 -2.1125 0.7755
C 1.0650 -1.6499 -0.4929
C 0.2368 -0.5770 -0.5348
C -0.1448 0.2285 -1.7266
O 0.2908 1.5880 -1.6175
H -0.2921 2.1437 0.2189
H -2.0403 0.6848 0.7777
H -1.2824 0.6207 2.3653
H 0.4378 -1.5261 2.6119
H 1.6060 -2.1865 -1.2515
H -1.2273 0.2902 -1.8252
H 0.2496 -0.2276 -2.6364
H 1.2451 1.5762 -1.5079

17
OCc1cocc1CO conformer 2, 4.20 kJ/mol
O -1.6311 0.8426 1.1699
C -1.3684 1.0069 -0.2286
C -0.4874 -0.1016 -0.6745
C -0.7415 -1.0067 -1.6496
O 0.3005 -1.8620 -1.8006
C 1.2349 -1.4945 -0.8817
C 0.8214 -0.4241 -0.1632
C 1.5332 0.2566 0.9593
O 0.9409 0.0001 2.2201
H -2.1119 1.6124 1.4798
H -0.8795 1.9700 -0.3975
H -2.3007 0.9899 -0.7959
H -1.5805 -1.1601 -2.3036
H 2.1304 -2.0879 -0.8568
H 2.5579 -0.1043 1.0180
H 1.5745 1.3347 0.7685
H 0.0074 0.2281 2.1364

17
OCc1cocc1CO conformer 3, 5.97 kJ/mol
O -1.5811 -0.6912 1.4543
C -1.7295 -0.0258 0.1979
C -0.4696 0.6288 -0.2554
C -0.3491 1.8764 -0.7744
O 0.9283 2.1267 -1.1529
C 1.6400 1.0032 -0.8589
C 0.8516 0.0516 -0.3034
C 1.2824 -1.2845 0.2251
O 0.3240 -2.3031 0.0175
H -1.2856 -0.0443 2.0985
H -2.0229 -0.8085 -0.4982
H -2.5380 0.7066 0.2436
H -1.0600 2.6626 -0.9543
H 2.6877 1.0362 -1.0963
H 1.5146 -1.1980 1.2907
H 2.1934 -1.5991 -0.2810
H -0.3864 -2.1378 0.6472

17
OCc1cocc1CO conformer 4, 12.61 kJ/mol
O -2.2811 0.1376 0.6288
C -1.0995 -0.1589 1.3714
C 0.0520 0.4860 0.6888
C 0.8635 1.4555 1.1722
O 1.8143 1.7975 0.2618
C 1.5915 1.0203 -0.8317
C 0.5302 0.2002 -0.6397
C -0.0203 -0.8098 -1.5857
O 0.0848 -2.1369 -1.0743
H -2.9684 -0.4671 0.9132
H -0.9431 -1.2388 1.4071
H -1.1801 0.2182 2.3940
H 0.8936 1.9839 2.1077
H 2.2575 1.1718 -1.6618
H 0.4811 -0.7251 -2.5532
H -1.0842 -0.6433 -1.7342
H 1.0082 -2.2913 -0.8646

**CS[C@@H]1C(=O)OC[C@@H]1Cl**

conformer: shape; relative energy (kJ/mol)
1: C1-S2-C3-C4 -63°; 0.00
2: C1-S2-C3-C4 -75°; 5.35
3: C1-S2-C3-C4 38°; 6.35
4: C1-S2-C3-C4 -156°; 9.28
5: C1-S2-C3-C4 53°; 9.74

16
CS[C@@H]1C(=O)OC[C@@H]1Cl conformer 1, 0.00 kJ/mol
C 1.6638 -1.3697 1.4565
S 1.2064 -1.0174 -0.2509
C 0.3401 0.5583 0.0012
C -0.8818 0.3108 0.8737
O -0.9257 0.2540 2.0665
O -1.9774 0.1423 0.0915
C -1.6174 0.2427 -1.2925
C -0.3212 1.0420 -1.2810
Cl 0.6014 0.8308 -2.7756
H 2.2446 -2.2881 1.4194
H 0.7896 -1.5111 2.0842
H 2.2830 -0.5700 1.8566
H 1.0064 1.2836 0.4610
H -1.4545 -0.7543 -1.6987
H -2.4246 0.7412 -1.8191
H -0.5327 2.1050 -1.1924

16
CS[C@@H]1C(=O)OC[C@@H]1Cl conformer 2, 5.35 kJ/mol
C 1.5032 1.8224 1.4289
S 1.0665 1.5290 -0.2956
C -0.1040 0.1930 -0.0424
C 0.4977 -1.1645 0.3124
O 1.4771 -1.3975 0.9510
O -0.3007 -2.1393 -0.1941
C -1.4106 -1.5622 -0.8911
C -0.9899 -0.1397 -1.2316
Cl -0.0696 -0.1205 -2.7600
H 0.6312 2.1287 2.0037
H 1.9564 0.9347 1.8593
H 2.2255 2.6347 1.4229
H -0.7642 0.4631 0.7894
H -2.2785 -1.5530 -0.2292
H -1.6145 -2.1684 -1.7668
H -1.8256 0.5396 -1.3566

16
CS[C@@H]1C(=O)OC[C@@H]1Cl conformer 3, 6.35 kJ/mol
C 1.7188 0.7654 1.6822
S 1.7877 1.0235 -0.1011
C 0.1739 0.4886 -0.6720
C -1.0225 0.8333 0.2103
O -1.1500 1.7461 0.9665
O -1.9993 -0.0825 -0.0053
C -1.5970 -1.0167 -1.0142
C -0.0761 -0.9740 -1.0303
Cl 0.5855 -2.1043 0.1775
H 2.6686 1.1463 2.0508
H 0.9068 1.3414 2.1141
H 1.6306 -0.2863 1.9317
H 0.0190 1.0589 -1.5949
H -1.9982 -1.9892 -0.7525
H -1.9973 -0.6925 -1.9765
H 0.3494 -1.2580 -1.9863

16
CS[C@@H]1C(=O)OC[C@@H]1Cl conformer 4, 9.28 kJ/mol
C -1.8771 0.7028 1.6899
S -1.3924 0.8367 -0.0401
C 0.3766 0.4838 0.1157
C 1.0757 1.1137 -1.0907
O 1.4065 2.2487 -1.2331
O 1.2934 0.1578 -2.0314
C 0.7885 -1.1077 -1.5794
C 0.7846 -0.9755 -0.0657
Cl -0.2292 -2.2048 0.7011
H -1.3455 1.4403 2.2867
H -2.9416 0.9228 1.7207
H -1.7048 -0.2981 2.0724
H 0.7494 0.9385 1.0298
H -0.2229 -1.2559 -1.9561
H 1.4479 -1.8876 -1.9450
H 1.7909 -1.1157 0.3251

**COC(=O)C[C@@H](O)CN(C)C**

conformer: shape | relative energy (kJ/mol)
1: C1-O2-C3-O4 0°; O2-C3-C5-C6 175°; C3-C5-C6-O7 169°; C5-C6-O7-H18 156°; C5-C6-C8-N9 -170°; hydrogen bond O7-H···N9 2.14 Å | 0.00
2: C1-O2-C3-O4 2°; O2-C3-C5-C6 114°; C3-C5-C6-O7 -53°; C5-C6-O7-H18 154°; C5-C6-C8-N9 -169°; hydrogen bond O7-H···N9 2.11 Å | 2.67
3: C1-O2-C3-O4 0°; O2-C3-C5-C6 -82°; C3-C5-C6-O7 176°; C5-C6-O7-H18 153°; C5-C6-C8-N9 -167°; hydrogen bond O7-H···N9 2.11 Å | 3.34
4: C1-O2-C3-O4 -5°; O2-C3-C5-C6 -135°; C3-C5-C6-O7 -57°; C5-C6-O7-H18 35°; C5-C6-C8-N9 -52°; hydrogen bond O7-H···O4 1.92 Å | 3.97